Computed positions (bohr), relaxed molecules. Atoms in no particular order

atom x y z
H1 4.739 0.695 0.890
N2 5.151 0.473 -0.947
H3 6.919 0.669 -1.598
H4 -0.591 1.046 -2.503
O5 -5.716 0.047 3.361
N6 0.627 0.216 1.215
H7 -1.287 0.598 4.503
C8 -1.400 0.222 2.491
H9 -7.358 -0.274 2.631
H10 -0.036 -2.145 -1.922
C11 -4.014 -0.249 1.497
O12 -4.555 -0.814 -0.634
C13 0.648 -0.250 -1.492
C14 3.278 0.000 -2.612
O15 3.596 -0.238 -4.876

Bonds of each atom but hydrogen, with their lengths:
N2: H1 1.896, H3 1.894, C14 2.550
O5: H9 1.825, C11 2.541
N6: C8 2.395, C13 2.747
C8: N6 2.395, H7 2.050, C11 2.836
C11: O5 2.541, C8 2.836, O12 2.270
O12: C11 2.270
C13: H4 2.058, N6 2.747, H10 2.060, C14 2.869
C14: N2 2.550, C13 2.869, O15 2.299
O15: C14 2.299

Double bonds: N6=C8, C11=O12, C14=O15

N6=C8 Z: C13 and C11 on the same side

SMILES: NC(=O)C/N=C\C(=O)O

Atoms in the order of the SMILES: N2, C14, O15, C13, N6, C8, C11, O12, O5


atom x y z
F1 -1.314 -1.566 -2.984
S2 4.043 2.707 -1.543
H3 -0.498 2.671 -1.164
F4 -3.450 -4.250 -0.787
H5 -0.495 -3.377 2.648
F6 -4.290 -0.277 -0.537
C7 -0.552 -1.760 1.407
H8 3.644 0.634 -2.934
C9 0.948 0.232 1.770
H10 2.262 0.172 3.339
H11 1.041 4.227 1.342
C12 -2.400 -1.956 -0.721
C13 1.060 2.541 0.162

Bonds of each atom but hydrogen, with their lengths:
F1: C12 2.540
S2: H8 2.528, C13 3.440
F4: C12 2.524
F6: C12 2.535
C7: H5 2.039, C9 2.520, C12 2.825
C9: C7 2.520, H10 2.047, C13 2.816
C12: F1 2.540, F4 2.524, F6 2.535, C7 2.825
C13: S2 3.440, H3 2.050, C9 2.816, H11 2.058

Double bond: C7=C9

C7=C9 Z: C12 and C13 on the same side

SMILES: FC(F)(F)/C=C\CS

Atoms in the order of the SMILES: F1, C12, F6, F4, C7, C9, C13, S2


atom x y z
O1 -5.597 0.236 -2.244
C2 1.319 2.832 0.357
F3 3.374 -1.515 -5.433
H4 -2.163 0.755 6.396
C5 -1.742 0.216 2.407
C6 -1.441 -4.165 -4.575
H7 4.073 -1.949 -1.725
C8 1.902 3.970 2.650
H9 0.039 -3.992 -0.791
H10 -0.830 -3.646 -6.474
C11 3.004 -2.880 -3.219
H12 -1.576 -6.209 -4.427
C13 -1.002 -0.362 -2.268
H14 -0.079 4.221 8.484
H15 3.324 5.435 2.730
C16 -3.764 -0.951 -2.815
H17 -0.365 0.838 -3.828
H18 -3.200 -1.218 2.335
H19 2.295 3.438 -1.337
H20 2.061 6.028 7.073
C21 0.234 -2.959 -2.570
C22 -1.173 1.340 4.703
C23 0.660 3.235 4.856
N24 1.308 4.287 7.185
C25 -0.502 0.938 0.195
O26 -3.918 -3.146 -4.140
H27 3.763 -4.772 -3.526

Bonds of each atom but hydrogen, with their lengths:
O1: C16 2.257
C2: C8 2.625, H19 2.047, C25 2.632
F3: C11 2.627
C5: H18 2.046, C22 2.619, C25 2.637
C6: H10 2.061, H12 2.054, C21 2.878, O26 2.714
C8: C2 2.625, H15 2.043, C23 2.636
C11: F3 2.627, H7 2.060, C21 2.846, H27 2.062
C13: C16 2.877, H17 2.069, C21 2.892, C25 2.830
C16: O1 2.257, C13 2.877, O26 2.569
C21: C6 2.878, H9 2.066, C11 2.846, C13 2.892
C22: H4 2.047, C5 2.619, C23 2.641
C23: C8 2.636, C22 2.641, N24 2.636
N24: H14 1.901, H20 1.900, C23 2.636
C25: C2 2.632, C5 2.637, C13 2.830
O26: C6 2.714, C16 2.569

Double bond: O1=C16
Aromatic bonds: C2:C8, C2:C25, C5:C22, C5:C25, C8:C23, C22:C23

SMILES: Nc1ccc([C@@H]2C(=O)OC[C@H]2CF)cc1

Atoms in the order of the SMILES: N24, C23, C22, C5, C25, C13, C16, O1, O26, C6, C21, C11, F3, C2, C8


atom x y z
H1 2.705 -0.060 2.109
C2 1.319 0.976 0.986
O3 -2.934 -3.631 -1.297
C4 1.943 0.531 -1.766
H5 -1.650 -1.161 3.034
O6 0.317 -1.289 -2.724
C7 -1.282 -0.175 1.278
H8 1.447 2.967 1.453
C9 -1.497 -1.942 -0.974
O10 3.559 1.445 -3.017
Br11 -3.929 2.341 0.916

Bonds of each atom but hydrogen, with their lengths:
C2: H1 2.063, C4 2.857, C7 2.859, H8 2.049
O3: C9 2.241
C4: C2 2.857, O6 2.622, O10 2.239
O6: C4 2.622, C9 2.604
C7: C2 2.859, H5 2.047, C9 2.871, Br11 3.670
C9: O3 2.241, O6 2.604, C7 2.871
O10: C4 2.239
Br11: C7 3.670

Double bonds: O3=C9, C4=O10

C7 [C@@H]: H5, Br11, C9 clockwise seen from C2

SMILES: O=C1C[C@@H](Br)C(=O)O1

Atoms in the order of the SMILES: O10, C4, C2, C7, Br11, C9, O3, O6


atom x y z
C1 0.719 -0.270 2.653
H2 -2.996 -0.019 -2.590
F3 -2.442 -4.164 3.454
C4 -0.932 -0.860 0.833
H5 -0.206 2.724 -4.605
F6 -5.146 -2.218 1.119
H7 0.776 -1.343 4.384
H8 6.683 4.072 -0.730
C9 -1.253 0.400 -1.605
H10 2.011 1.288 2.433
F11 -2.477 -4.777 -0.568
C12 -2.742 -3.015 1.234
C13 2.783 2.744 -1.925
C14 4.858 3.462 -1.297
C15 0.361 1.973 -2.789

Bonds of each atom but hydrogen, with their lengths:
C1: C4 2.527, H7 2.037, H10 2.036
F3: C12 2.518
C4: C1 2.527, C9 2.763, C12 2.843
F6: C12 2.535
C9: H2 2.045, C4 2.763, C15 2.546
F11: C12 2.534
C12: F3 2.518, C4 2.843, F6 2.535, F11 2.534
C13: C14 2.284, C15 2.685
C14: H8 2.006, C13 2.284
C15: H5 2.045, C9 2.546, C13 2.685

Double bonds: C1=C4, C9=C15
Triple bond: C13#C14

C15=C9 Z: C13 and C4 on the same side

SMILES: C#C/C=C\C(=C)C(F)(F)F

Atoms in the order of the SMILES: C14, C13, C15, C9, C4, C1, C12, F3, F11, F6


atom x y z
H1 -0.164 -0.912 -4.120
C2 -4.039 3.887 0.978
C3 0.717 -3.558 1.963
C4 0.538 0.157 -2.515
H5 -5.786 4.762 0.349
C6 2.616 -3.437 -0.192
H7 1.296 -2.331 3.516
H8 -4.379 1.932 1.493
H9 4.456 -4.094 0.466
H10 -1.147 -2.940 1.346
C11 -0.736 2.138 -1.767
C12 -2.001 4.106 -0.957
H13 -1.583 5.974 -1.682
H14 2.041 -4.719 -1.707
H15 3.453 0.534 0.234
C16 2.917 -0.773 -1.268
H17 0.542 -5.472 2.697
H18 4.439 -0.769 -2.662
Cl19 -3.175 5.523 3.828

Bonds of each atom but hydrogen, with their lengths:
C2: H5 2.053, H8 2.050, C12 2.819, Cl19 3.398
C3: C6 2.875, H7 2.062, H10 2.058, H17 2.057
C4: H1 2.052, C11 2.471, C16 2.842
C6: C3 2.875, H9 2.062, H14 2.066, C16 2.889
C11: C4 2.471, C12 2.476
C12: C2 2.819, C11 2.476, H13 2.047
C16: C4 2.842, C6 2.889, H15 2.062, H18 2.064
Cl19: C2 3.398

Double bonds: C4=C11, C11=C12

SMILES: CCCC=C=CCCl

Atoms in the order of the SMILES: C3, C6, C16, C4, C11, C12, C2, Cl19